## Computed bonds broken and formed (isolated molecules, 298.15 K, bond dissociation enthalpies in kcal/mol, ±0.5 kcal/mol)

COc1csc(SC)n1 + hydrogen sulfide, S -> CSc1nc(S)cs1 + methanol, CO
Broken: C-O in COc1csc(SC)n1 104.2, S-H in hydrogen sulfide, S 90.9
Formed: C-S in CSc1nc(S)cs1 89.3, O-H in methanol, CO 104.7
ΔH = 195.1 - 194.0 = 1.1 kcal/mol

N#Cc1cscc1[N+](=O)[O-] + hydrogen, [H][H] -> O=[N+]([O-])c1ccsc1 + hydrogen cyanide, C#N
Broken: C-C in N#Cc1cscc1[N+](=O)[O-] 133.1, H-H in hydrogen, [H][H] 104.1
Formed: C-H in O=[N+]([O-])c1ccsc1 118.2, C-H in hydrogen cyanide, C#N 126.3
ΔH = 237.2 - 244.5 = -7.3 kcal/mol

CC(=O)Oc1ccc2cccc([N+](=O)[O-])c2c1 + hydrogen bromide, Br -> CC(=O)Br + O=[N+]([O-])c1cccc2ccc(O)cc12
Broken: C-O in CC(=O)Oc1ccc2cccc([N+](=O)[O-])c2c1 76.0, Br-H in hydrogen bromide, Br 87.2
Formed: C-Br in CC(=O)Br 69.3, O-H in O=[N+]([O-])c1cccc2ccc(O)cc12 88.5
ΔH = 163.2 - 157.8 = 5.4 kcal/mol

Oc1ccnc(Br)n1 + chlorine, ClCl -> Oc1cc(Cl)nc(Br)n1 + hydrogen chloride, Cl
Broken: C-H in Oc1ccnc(Br)n1 108.8, Cl-Cl in chlorine, ClCl 57.8
Formed: C-Cl in Oc1cc(Cl)nc(Br)n1 93.1, H-Cl in hydrogen chloride, Cl 103.0
ΔH = 166.6 - 196.1 = -29.5 kcal/mol